Computed conformers (gas phase, atoms numbered as in the SMILES, hydrogens last, ±0.1 kcal/mol)

C=C(C)/C=N/C(=O)CF:

{"conformer": "1", "shape": "C1-C2-C4-N5 -179°; C4-N5-C6-O7 58°; N5-C6-C8-F9 24°", "delta_e_kcal_per_mol": 0.00}
{"conformer": "2", "shape": "C1-C2-C4-N5 -180°; C4-N5-C6-O7 0°; N5-C6-C8-F9 -180°", "delta_e_kcal_per_mol": 0.09}
{"conformer": "3", "shape": "C1-C2-C4-N5 11°; C4-N5-C6-O7 -55°; N5-C6-C8-F9 -26°", "delta_e_kcal_per_mol": 3.67}
{"conformer": "4", "shape": "C1-C2-C4-N5 1°; C4-N5-C6-O7 0°; N5-C6-C8-F9 -180°", "delta_e_kcal_per_mol": 3.72}

17
C=C(C)/C=N/C(=O)CF conformer 1, 0.00 kcal/mol
C -2.2901 0.9118 1.3041
C -0.9886 0.6696 1.0957
C 0.0653 0.7879 2.1494
C -0.5756 0.2659 -0.2451
N 0.6435 0.0055 -0.5206
C 0.9651 -0.2926 -1.8457
O 0.7625 0.4494 -2.7781
C 1.7227 -1.5870 -2.0489
F 1.5121 -2.4755 -1.0197
H -2.6585 1.2208 2.2717
H -3.0100 0.8070 0.5037
H -0.3710 1.0974 3.0959
H 0.8238 1.5102 1.8510
H 0.5752 -0.1653 2.2831
H -1.3568 0.1933 -1.0057
H 2.7878 -1.3626 -2.1080
H 1.3927 -2.0359 -2.9828

17
C=C(C)/C=N/C(=O)CF conformer 2, 0.09 kcal/mol
C -2.0441 -1.0468 1.6899
C -1.1908 -0.9397 0.6604
C -1.0919 -1.9369 -0.4496
C -0.3120 0.2220 0.6345
N 0.5331 0.4056 -0.3124
C 1.3174 1.5963 -0.1821
O 1.2466 2.4005 0.7082
C 2.2683 1.7066 -1.3445
F 3.0417 2.8293 -1.2544
H -2.7260 -1.8808 1.7749
H -2.0716 -0.2944 2.4663
H -0.0864 -2.3525 -0.4984
H -1.2790 -1.4582 -1.4095
H -1.8061 -2.7440 -0.3060
H -0.3951 0.9392 1.4537
H 1.6901 1.7323 -2.2690
H 2.9057 0.8216 -1.3619

17
C=C(C)/C=N/C(=O)CF conformer 3, 3.67 kcal/mol
C 1.3355 -0.9028 -1.6211
C 0.8773 -1.2243 -0.4065
C 1.2997 -2.4491 0.3482
C -0.0835 -0.3464 0.2796
N -0.6772 0.6227 -0.3001
C -1.6243 1.3326 0.4415
O -2.5686 0.8260 1.0016
C -1.4732 2.8372 0.3995
F -0.1735 3.2159 0.1527
H 2.0427 -1.5377 -2.1353
H 1.0080 0.0058 -2.1049
H 0.4422 -3.0861 0.5682
H 1.7534 -2.1783 1.3026
H 2.0209 -3.0287 -0.2224
H -0.2796 -0.5607 1.3340
H -1.7899 3.2446 1.3564
H -2.1098 3.2292 -0.3941

17
C=C(C)/C=N/C(=O)CF conformer 4, 3.72 kcal/mol
C 0.0647 -1.5051 -1.7093
C -0.4271 -0.2781 -1.4981
C -1.1742 0.5055 -2.5360
C -0.2546 0.3803 -0.1963
N 0.3718 -0.1598 0.7814
C 0.4261 0.6400 1.9666
O -0.0488 1.7349 2.1098
C 1.1820 -0.0970 3.0402
F 1.2527 0.6326 4.1931
H -0.0598 -1.9962 -2.6637
H 0.5941 -2.0239 -0.9238
H -2.1784 0.7508 -2.1882
H -0.6689 1.4486 -2.7474
H -1.2591 -0.0548 -3.4635
H -0.6893 1.3760 -0.0781
H 2.1888 -0.3083 2.6773
H 0.6801 -1.0454 3.2359

C=C(C)/C=N\C(=O)CF:

{"conformer": "1", "shape": "C1-C2-C4-N5 177°; C4-N5-C6-O7 -87°; N5-C6-C8-F9 -32°", "delta_e_kcal_per_mol": 0.00}
{"conformer": "2", "shape": "C1-C2-C4-N5 -179°; C4-N5-C6-O7 76°; N5-C6-C8-F9 178°", "delta_e_kcal_per_mol": 1.53}
{"conformer": "3", "shape": "C1-C2-C4-N5 43°; C4-N5-C6-O7 -107°; N5-C6-C8-F9 -23°", "delta_e_kcal_per_mol": 2.28}
{"conformer": "4", "shape": "C1-C2-C4-N5 48°; C4-N5-C6-O7 78°; N5-C6-C8-F9 26°", "delta_e_kcal_per_mol": 3.16}

17
C=C(C)/C=N\C(=O)CF conformer 1, 0.00 kcal/mol
C 1.6258 -2.1543 -0.1018
C 0.8808 -1.0515 0.0554
C 1.4299 0.3311 -0.1139
C -0.5343 -1.2571 0.3934
N -1.4263 -0.3897 0.6506
C -1.2927 0.9811 0.7434
O -0.9850 1.5664 1.7571
C -1.7754 1.7546 -0.4688
F -1.6033 1.0376 -1.6353
H 1.1952 -3.1391 0.0186
H 2.6758 -2.0944 -0.3492
H 0.8700 0.8749 -0.8757
H 1.3689 0.8978 0.8142
H 2.4696 0.2840 -0.4280
H -0.8542 -2.2968 0.4195
H -2.8356 1.9749 -0.3486
H -1.2093 2.6805 -0.5309

17
C=C(C)/C=N\C(=O)CF conformer 2, 1.53 kcal/mol
C -2.7170 0.0742 0.1385
C -1.3945 -0.0043 -0.0694
C -0.7182 -1.2807 -0.4669
C -0.6367 1.2411 0.1266
N 0.6085 1.4689 -0.0117
C 1.5686 0.5757 -0.4822
O 1.7151 0.2797 -1.6403
C 2.5264 0.1602 0.6189
F 3.4323 -0.7505 0.1529
H -3.1816 1.0069 0.4280
H -3.3580 -0.7875 0.0191
H -1.4347 -2.0984 -0.4549
H 0.0906 -1.5325 0.2204
H -0.2809 -1.2025 -1.4601
H -1.2404 2.0861 0.4527
H 1.9679 -0.2796 1.4471
H 3.0527 1.0432 0.9813

17
C=C(C)/C=N\C(=O)CF conformer 3, 2.28 kcal/mol
C 1.4542 -0.7414 0.5840
C 0.4353 -1.0199 -0.2367
C 0.6105 -1.4572 -1.6605
C -0.9626 -0.9499 0.2347
N -1.4850 -0.0538 0.9705
C -0.8043 1.0815 1.3892
O -0.4078 1.2596 2.5161
C -0.7368 2.2142 0.3778
F -0.9020 1.7759 -0.9191
H 1.2929 -0.4665 1.6162
H 2.4745 -0.8102 0.2329
H 0.1444 -0.7428 -2.3395
H 1.6646 -1.5420 -1.9123
H 0.1356 -2.4250 -1.8284
H -1.6255 -1.7454 -0.1027
H -1.5238 2.9318 0.6070
H 0.2357 2.6911 0.4707

17
C=C(C)/C=N\C(=O)CF conformer 4, 3.16 kcal/mol
C -1.4756 -0.2321 -0.2665
C -0.3913 -0.6709 -0.9102
C -0.3279 -1.9758 -1.6457
C 0.8288 0.1631 -0.9859
N 1.4104 0.7655 -0.0310
C 1.0488 0.6244 1.3054
O 1.3564 -0.3259 1.9849
C 0.4098 1.8418 1.9400
F -0.2218 2.6383 1.0069
H -2.3764 -0.8285 -0.2315
H -1.4948 0.7390 0.2082
H -0.0602 -1.8171 -2.6914
H 0.4323 -2.6253 -1.2108
H -1.2859 -2.4880 -1.6085
H 1.2845 0.2598 -1.9704
H -0.3191 1.5018 2.6720
H 1.1820 2.4300 2.4343

C#Cc1nnc(COC(=O)N[C@@H]2CCCSC2)n1C#N:

{"conformer": "1", "shape": "N5-C6-C7-O8 -131°; C6-C7-O8-C9 -125°; C7-O8-C9-O10 -1°; O8-C9-N11-C12 -173°; C9-N11-C12-C13 -162°; N11 on C12 equatorial", "delta_e_kcal_per_mol": 0.00}
{"conformer": "2", "shape": "N5-C6-C7-O8 -119°; C6-C7-O8-C9 -176°; C7-O8-C9-O10 1°; O8-C9-N11-C12 -9°; C9-N11-C12-C13 -79°; N11 on C12 axial", "delta_e_kcal_per_mol": 0.55}
{"conformer": "3", "shape": "N5-C6-C7-O8 135°; C6-C7-O8-C9 128°; C7-O8-C9-O10 4°; O8-C9-N11-C12 173°; C9-N11-C12-C13 66°; N11 on C12 equatorial", "delta_e_kcal_per_mol": 1.14}
{"conformer": "4", "shape": "N5-C6-C7-O8 -67°; C6-C7-O8-C9 -66°; C7-O8-C9-O10 -2°; O8-C9-N11-C12 2°; C9-N11-C12-C13 -158°; N11 on C12 equatorial", "delta_e_kcal_per_mol": 1.74}
{"conformer": "5", "shape": "N5-C6-C7-O8 129°; C6-C7-O8-C9 163°; C7-O8-C9-O10 6°; O8-C9-N11-C12 0°; C9-N11-C12-C13 -83°; N11 on C12 equatorial", "delta_e_kcal_per_mol": 2.33}

O=C(CCCO)[C@@H](O)C(F)F:

{"conformer": "1", "shape": "O1-C2-C3-C4 126°; C2-C3-C4-C5 -61°; C3-C4-C5-O6 67°; C4-C5-O6-H18 -166°; O1-C2-C7-O8 -2°; hydrogen bond O8-H···O1 1.94 Å", "delta_e_kcal_per_mol": 0.00}
{"conformer": "2", "shape": "O1-C2-C3-C4 13°; C2-C3-C4-C5 68°; C3-C4-C5-O6 56°; C4-C5-O6-H18 179°; O1-C2-C7-O8 0°; hydrogen bond O8-H···O1 1.96 Å", "delta_e_kcal_per_mol": 0.05}
{"conformer": "3", "shape": "O1-C2-C3-C4 58°; C2-C3-C4-C5 75°; C3-C4-C5-O6 -52°; C4-C5-O6-H18 -66°; O1-C2-C7-O8 -146°; hydrogen bond O8-H···O6 1.92 Å", "delta_e_kcal_per_mol": 0.08}
{"conformer": "4", "shape": "O1-C2-C3-C4 -6°; C2-C3-C4-C5 -75°; C3-C4-C5-O6 179°; C4-C5-O6-H18 -69°; O1-C2-C7-O8 -3°; hydrogen bond O8-H···O1 1.96 Å", "delta_e_kcal_per_mol": 1.38}
{"conformer": "5", "shape": "O1-C2-C3-C4 9°; C2-C3-C4-C5 180°; C3-C4-C5-O6 64°; C4-C5-O6-H18 -78°; O1-C2-C7-O8 2°; hydrogen bond O8-H···O1 1.96 Å", "delta_e_kcal_per_mol": 1.77}

c1cc2onnc2c(O[C@@H]2N[C@@H]3SCC[C@H]3CS2)n1:

{"conformer": "1", "shape": "C7-C8-O9-C10 173°; C8-O9-C10-N11 -89°; O9 on C10 equatorial; S13 on C12 equatorial; C15 on C16 equatorial", "delta_e_kcal_per_mol": 0.00}
{"conformer": "2", "shape": "C7-C8-O9-C10 -176°; C8-O9-C10-N11 -149°; O9 on C10 equatorial; S13 on C12 equatorial; C15 on C16 equatorial", "delta_e_kcal_per_mol": 0.08}
{"conformer": "3", "shape": "C7-C8-O9-C10 171°; C8-O9-C10-N11 60°; O9 on C10 equatorial; S13 on C12 equatorial; C15 on C16 equatorial; hydrogen bond N11-H···N19 2.18 Å", "delta_e_kcal_per_mol": 1.17}
{"conformer": "4", "shape": "C7-C8-O9-C10 -15°; C8-O9-C10-N11 -66°; O9 on C10 equatorial; S13 on C12 equatorial; C15 on C16 equatorial", "delta_e_kcal_per_mol": 1.96}

c1cc2onnc2c(O[C@@H]2N[C@H]3SCC[C@@H]3CS2)n1:

{"conformer": "1", "shape": "C7-C8-O9-C10 179°; C8-O9-C10-N11 -71°; O9 on C10 axial; S13 on C12 equatorial; C15 on C16 equatorial", "delta_e_kcal_per_mol": 0.00}
{"conformer": "2", "shape": "C7-C8-O9-C10 -169°; C8-O9-C10-N11 -159°; O9 on C10 axial; S13 on C12 equatorial; C15 on C16 equatorial", "delta_e_kcal_per_mol": 0.20}
{"conformer": "3", "shape": "C7-C8-O9-C10 167°; C8-O9-C10-N11 -80°; O9 on C10 axial; S13 on C12 equatorial; C15 on C16 equatorial", "delta_e_kcal_per_mol": 0.71}